## Bond strengths (computed, gas phase, 298.15 K, machine-learned potential, ±0.02 eV)

### C#CCNc1cccc(C=C)c1

| bond | radicals formed | bond dissociation enthalpy (eV) |
| --- | --- | --- |
| C-H | [C]#CCNc1cccc(C=C)c1 + [H] | 5.749 |
| C-C | C#CCNc1c[c]ccc1 + [CH]=C | 5.024 |
| C-C | [C]#C + [CH2]Nc1cccc(C=C)c1 | 4.954 |
| C-H | C#CCNc1cc[c]c(C=C)c1 + [H] | 4.916 |
| C-H | C#CCNc1[c]ccc(C=C)c1 + [H] | 4.904 |
| C-H | C#CCNc1c[c]cc(C=C)c1 + [H] | 4.880 |
| C-H | C#CCNc1[c]c(C=C)ccc1 + [H] | 4.861 |
| C-H | [CH]=Cc1cccc(NCC#C)c1 + [H] | 4.822 |
| C-H | C#CCNc1cccc([C]=C)c1 + [H] | 4.491 |
| C-N | C#CC[NH] + C=Cc1c[c]ccc1 | 4.376 |
| N-H | C#CC[N]c1cccc(C=C)c1 + [H] | 3.873 |
| C-H | C#C[CH]Nc1cccc(C=C)c1 + [H] | 3.470 |
| C-N | C#C[CH2] + C=Cc1cccc([NH])c1 | 2.611 |

### C#CCNc1cccc(CC)c1

| bond | radicals formed | bond dissociation enthalpy (eV) |
| --- | --- | --- |
| C-H | [C]#CCNc1cccc(CC)c1 + [H] | 5.746 |
| C-C | [C]#C + [CH2]Nc1cccc(CC)c1 | 4.952 |
| C-H | C#CCNc1cc[c]c(CC)c1 + [H] | 4.924 |
| C-H | C#CCNc1[c]ccc(CC)c1 + [H] | 4.897 |
| C-H | C#CCNc1c[c]cc(CC)c1 + [H] | 4.870 |
| C-H | C#CCNc1[c]c(CC)ccc1 + [H] | 4.869 |
| C-C | C#CCNc1c[c]ccc1 + [CH2]C | 4.428 |
| C-H | C#CCNc1cccc(C[CH2])c1 + [H] | 4.408 |
| C-N | C#CC[NH] + CCc1c[c]ccc1 | 4.368 |
| N-H | C#CC[N]c1cccc(CC)c1 + [H] | 3.858 |
| C-H | C#CCNc1cccc([CH]C)c1 + [H] | 3.799 |
| C-H | C#C[CH]Nc1cccc(CC)c1 + [H] | 3.464 |
| C-C | C#CCNc1cccc([CH2])c1 + [CH3] | 3.381 |
| C-N | C#C[CH2] + CCc1cccc([NH])c1 | 2.601 |

### C#CCNc1cccc(Cl)c1

| bond | radicals formed | bond dissociation enthalpy (eV) |
| --- | --- | --- |
| C-H | [C]#CCNc1cccc(Cl)c1 + [H] | 5.764 |
| C-H | C#CCNc1cc[c]c(Cl)c1 + [H] | 5.007 |
| C-H | C#CCNc1[c]c(Cl)ccc1 + [H] | 4.958 |
| C-C | [C]#C + [CH2]Nc1cccc(Cl)c1 | 4.953 |
| C-H | C#CCNc1[c]ccc(Cl)c1 + [H] | 4.913 |
| C-H | C#CCNc1c[c]cc(Cl)c1 + [H] | 4.887 |
| C-N | C#CC[NH] + Clc1c[c]ccc1 | 4.390 |
| C-Cl | C#CCNc1c[c]ccc1 + [Cl] | 4.209 |
| N-H | C#CC[N]c1cccc(Cl)c1 + [H] | 3.900 |
| C-H | C#C[CH]Nc1cccc(Cl)c1 + [H] | 3.482 |
| C-N | C#C[CH2] + [NH]c1cccc(Cl)c1 | 2.645 |